# Molecules in contact, calculated (isolated molecules, best geometry found, against the relaxed molecules far apart, from a machine-learned potential, ±0.4 kJ/mol)

| pair | binding energy (kJ/mol) |
| --- | --- |
| CSSC (dimethyl disulfide) with CC(N)=O (acetamide) | 24.8 |
| N#CC[C@@H](F)Cl with c1ccncc1 (pyridine) | 32.2 |
| N=C/C=C/CN with COC (dimethyl ether) | 19.1 |
| O=CCC(O)O with Cc1ccccc1 (toluene) | 24.8 |
| O/N=C/Cl with Clc1ccccc1 (chlorobenzene) | 20.2 |
| O=C(O)[C@@H](F)Cl with COC=O (methyl formate) | 31.5 |
| COCC(=N)O with CC(=O)O (acetic acid) | 78.4 |
| CC(C)/C=C/Cl with CC=O (acetaldehyde) | 15.0 |
| N#CC1=C[C@@H]1[SiH3] with CC (ethane) | 9.6 |
| O=[N+]([O-])CS with Fc1ccccc1 (fluorobenzene) | 22.6 |
| Cl (hydrogen chloride) with S=C=S (carbon disulfide) | 7.5 |
| COCC(=O)F with F (hydrogen fluoride) | 34.6 |